# Geometry, computed (gas phase, Å, at the energy minimum)

## CC(=O)/C=C\CCO, C6H10O2

18
C6H10O2
H 0.6715 1.7877 0.1551
O 1.0600 1.8901 1.0330
C -0.9505 -0.6984 0.2916
H -1.8466 -1.1598 0.6874
H -2.3556 -1.2714 -2.0355
H -2.3744 0.4048 -2.6485
H 2.0274 0.6460 2.2940
H 0.1971 -1.5508 1.7898
H 1.5880 -0.2415 -0.5918
C -1.1285 0.0999 -0.9420
H -3.2440 -0.0380 -1.1592
O -0.3498 0.9736 -1.2897
C 0.2223 -0.9345 0.8974
C 1.5690 -0.4402 0.4785
H 2.3155 -1.2069 0.6945
C 1.9745 0.8350 1.2208
C -2.3514 -0.2170 -1.7596
H 2.9757 1.1215 0.8842

Rotational constants (GHz): 3.811, 1.313, 1.106

## CC(=O)/C=C\CN, C5H9NO

16
C5H9NO
O 0.9448 1.2053 -0.3668
H -1.2940 -2.0495 0.1602
H 0.1383 0.1459 -2.2525
H -1.3945 -0.1185 1.5124
N 0.0878 -0.8533 -2.4070
H 1.4056 -1.1815 -0.8506
C -0.5670 -1.2671 -0.0320
C 0.2579 1.0023 0.6185
H 0.4709 -2.5917 -1.3318
C -0.6437 -0.1672 0.7331
C 0.4153 -1.5197 -1.1473
H 0.9818 2.7444 1.6189
H -0.8606 -1.0705 -2.6842
H 0.5193 1.4078 2.7057
C 0.2675 1.9466 1.7922
H -0.7294 2.3668 1.9313

Rotational constants (GHz): 5.406, 1.693, 1.390

## CC(=O)/C=C\O, C4H6O2

12
C4H6O2
H 1.2670 1.8333 0.8029
H -1.3005 1.1161 0.2125
C -1.6355 -0.9617 0.1615
C 1.4063 1.2663 -0.1173
C 0.5810 0.0122 -0.0736
H 1.0742 1.8968 -0.9419
O -1.1923 -2.2021 0.0506
C -0.8507 0.1415 0.1113
O 1.1163 -1.0959 -0.1931
H -2.7067 -0.8978 0.3004
H 2.4541 1.0147 -0.2431
H -0.2131 -2.1233 -0.0704

Rotational constants (GHz): 8.444, 2.624, 2.027

## CC(=O)/C=C\S(C)(=O)=O, C5H8O3S

17
C5H8O3S
H -1.7900 -2.0426 -1.3981
H -2.0432 1.1396 -0.9438
C 1.3573 0.6137 -0.2267
O -2.7969 -0.7054 0.8465
C 2.0308 1.3098 0.9144
H -0.0581 -2.0074 -0.9085
H 3.0093 0.8731 1.0872
H 2.1206 2.3768 0.7089
C 0.0709 1.2169 -0.7270
H 1.4046 1.1898 1.7982
C -1.1427 0.7076 -0.5309
O 1.8094 -0.3619 -0.7840
H 0.1763 2.1208 -1.3177
O -0.4006 -0.6956 1.5184
S -1.4085 -0.7036 0.4964
C -1.0887 -2.0706 -0.5687
H -1.2503 -2.9610 0.0355

Rotational constants (GHz): 2.651, 1.004, 0.971

## CC(=O)/C=C\c1ccc(C(F)(F)F)cc1, C11H9F3O

24
C11H9F3O
H 4.5607 -2.0263 0.8969
H -0.9363 2.5340 0.6768
F -4.2800 -1.7947 -0.8854
H 1.2449 2.2868 0.4836
F -4.5319 0.0358 -1.9872
C -0.3484 -0.5630 -0.5651
H 3.2763 1.3703 0.7094
C -0.0662 0.6937 -0.0171
H -3.2634 1.8475 0.2598
F -4.9753 -0.0174 0.1156
H 4.2979 -0.6518 2.0032
C 2.9746 -0.7240 0.3132
C -4.1248 -0.4702 -0.8133
C 4.3144 -0.9719 0.9615
C 1.2691 1.2201 0.2832
C -2.4493 1.1763 0.0278
C -2.7092 -0.0807 -0.5086
H 5.0799 -0.3831 0.4542
H 0.4613 -1.2333 -0.7977
C 2.4973 0.6759 0.4163
H -1.8693 -1.9152 -1.2302
C -1.1388 1.5553 0.2624
C -1.6621 -0.9430 -0.8082
O 2.3786 -1.6211 -0.2510

Rotational constants (GHz): 1.688, 0.241, 0.221

## CC(=O)/C=C/c1ccco1, C8H8O2

18
C8H8O2
C -0.3301 -0.0267 -0.6555
C -0.3071 2.5040 -0.9929
O -0.9077 -2.6654 -1.4147
C 0.0221 -3.5806 0.5791
C -0.0604 1.3414 -0.3205
H 1.0979 -3.5643 0.7567
C 0.1824 3.5610 -0.1702
O 0.5520 1.6163 0.8681
H -0.2686 -4.5324 0.1474
C 0.6892 2.9640 0.9378
H -0.8170 -0.2034 -1.6068
C -0.3594 -2.4581 -0.3492
H -0.7804 2.5814 -1.9557
H -0.4658 -3.4442 1.5448
H 0.1618 4.6165 -0.3719
H 1.1600 3.3420 1.8260
H 0.4591 -0.9634 1.0677
C -0.0280 -1.0880 0.1097

Rotational constants (GHz): 4.624, 0.596, 0.529